Computed bond dissociation enthalpies (gas phase, 298.15 K, ±0.02 eV)

Oc1cccc(Cc2cccc3nccnc23)c1:

{"bond": "C-H", "radicals_formed": "Oc1cccc([CH]c2cccc3nccnc23)c1 + [H]", "bond_dissociation_enthalpy_ev": 3.584}
{"bond": "O-H", "radicals_formed": "[O]c1cccc(Cc2cccc3nccnc23)c1 + [H]", "bond_dissociation_enthalpy_ev": 3.782}
{"bond": "C-C", "radicals_formed": "Oc1c[c]ccc1 + [CH2]c1cccc2nccnc12", "bond_dissociation_enthalpy_ev": 3.883}
{"bond": "C-C", "radicals_formed": "[CH2]c1cccc(O)c1 + [c]1cccc2nccnc12", "bond_dissociation_enthalpy_ev": 4.059}
{"bond": "C-H", "radicals_formed": "Oc1cccc(Cc2cccc3nc[c]nc23)c1 + [H]", "bond_dissociation_enthalpy_ev": 4.596}
{"bond": "C-H", "radicals_formed": "Oc1cccc(Cc2cccc3n[c]cnc23)c1 + [H]", "bond_dissociation_enthalpy_ev": 4.612}
{"bond": "C-O", "radicals_formed": "[OH] + [c]1cccc(Cc2cccc3nccnc23)c1", "bond_dissociation_enthalpy_ev": 4.831}
{"bond": "C-H", "radicals_formed": "Oc1c[c]cc(Cc2cccc3nccnc23)c1 + [H]", "bond_dissociation_enthalpy_ev": 4.880}
{"bond": "C-H", "radicals_formed": "Oc1cccc(Cc2[c]ccc3nccnc23)c1 + [H]", "bond_dissociation_enthalpy_ev": 4.892}
{"bond": "C-H", "radicals_formed": "Oc1cccc(Cc2c[c]cc3nccnc23)c1 + [H]", "bond_dissociation_enthalpy_ev": 4.892}
{"bond": "C-H", "radicals_formed": "Oc1[c]c(Cc2cccc3nccnc23)ccc1 + [H]", "bond_dissociation_enthalpy_ev": 4.913}
{"bond": "C-H", "radicals_formed": "Oc1cc[c]c(Cc2cccc3nccnc23)c1 + [H]", "bond_dissociation_enthalpy_ev": 4.919}
{"bond": "C-H", "radicals_formed": "Oc1[c]ccc(Cc2cccc3nccnc23)c1 + [H]", "bond_dissociation_enthalpy_ev": 4.928}
{"bond": "C-H", "radicals_formed": "Oc1cccc(Cc2cc[c]c3nccnc23)c1 + [H]", "bond_dissociation_enthalpy_ev": 4.987}

N#Cc1ccc(-c2ccccc2)o1:

{"bond": "C-H", "radicals_formed": "N#Cc1ccc(-c2c[c]ccc2)o1 + [H]", "bond_dissociation_enthalpy_ev": 4.901}
{"bond": "C-H", "radicals_formed": "N#Cc1ccc(-c2cc[c]cc2)o1 + [H]", "bond_dissociation_enthalpy_ev": 4.909}
{"bond": "C-H", "radicals_formed": "N#Cc1ccc(-c2[c]cccc2)o1 + [H]", "bond_dissociation_enthalpy_ev": 4.946}
{"bond": "C-H", "radicals_formed": "N#Cc1c[c]c(-c2ccccc2)o1 + [H]", "bond_dissociation_enthalpy_ev": 5.216}
{"bond": "C-H", "radicals_formed": "N#Cc1[c]cc(-c2ccccc2)o1 + [H]", "bond_dissociation_enthalpy_ev": 5.245}
{"bond": "C-C", "radicals_formed": "N#Cc1cc[c]o1 + [c]1ccccc1", "bond_dissociation_enthalpy_ev": 5.579}
{"bond": "C-C", "radicals_formed": "[C]#N + [c]1ccc(-c2ccccc2)o1", "bond_dissociation_enthalpy_ev": 6.034}

O=NOc1ccc(Cl)o1:

{"bond": "N-O", "radicals_formed": "[N]=O + [O]c1ccc(Cl)o1", "bond_dissociation_enthalpy_ev": -0.080}
{"bond": "C-O", "radicals_formed": "[O]N=O + Clc1cc[c]o1", "bond_dissociation_enthalpy_ev": 3.474}
{"bond": "C-Cl", "radicals_formed": "O=NOc1cc[c]o1 + [Cl]", "bond_dissociation_enthalpy_ev": 4.377}
{"bond": "C-H", "radicals_formed": "O=NOc1[c]cc(Cl)o1 + [H]", "bond_dissociation_enthalpy_ev": 5.248}
{"bond": "C-H", "radicals_formed": "O=NOc1c[c]c(Cl)o1 + [H]", "bond_dissociation_enthalpy_ev": 5.254}

CCc1c[nH]c2cc(C#N)ccc12:

{"bond": "C-C", "radicals_formed": "[CH3] + [CH2]c1c[nH]c2cc(C#N)ccc12", "bond_dissociation_enthalpy_ev": 3.361}
{"bond": "C-H", "radicals_formed": "C[CH]c1c[nH]c2cc(C#N)ccc12 + [H]", "bond_dissociation_enthalpy_ev": 3.788}
{"bond": "N-H", "radicals_formed": "CCC1=C[N]c2cc(C#N)ccc21 + [H]", "bond_dissociation_enthalpy_ev": 3.972}
{"bond": "C-H", "radicals_formed": "[CH2]Cc1c[nH]c2cc(C#N)ccc12 + [H]", "bond_dissociation_enthalpy_ev": 4.402}
{"bond": "C-C", "radicals_formed": "[CH2]C + N#Cc1ccc2[c]c[nH]c2c1", "bond_dissociation_enthalpy_ev": 4.769}
{"bond": "C-H", "radicals_formed": "CCc1c[nH]c2cc(C#N)c[c]c12 + [H]", "bond_dissociation_enthalpy_ev": 4.918}
{"bond": "C-H", "radicals_formed": "CCc1c[nH]c2cc(C#N)[c]cc12 + [H]", "bond_dissociation_enthalpy_ev": 4.977}
{"bond": "C-H", "radicals_formed": "CCc1c[nH]c2[c]c(C#N)ccc12 + [H]", "bond_dissociation_enthalpy_ev": 4.991}
{"bond": "C-H", "radicals_formed": "CCc1[c][nH]c2cc(C#N)ccc12 + [H]", "bond_dissociation_enthalpy_ev": 5.177}
{"bond": "C-C", "radicals_formed": "CCc1c[nH]c2c[c]ccc12 + [C]#N", "bond_dissociation_enthalpy_ev": 5.874}

Oc1ccnc(Cc2ccccc2)n1:

{"bond": "C-H", "radicals_formed": "Oc1ccnc([CH]c2ccccc2)n1 + [H]", "bond_dissociation_enthalpy_ev": 3.577}
{"bond": "C-C", "radicals_formed": "Oc1ccn[c]n1 + [CH2]c1ccccc1", "bond_dissociation_enthalpy_ev": 3.912}
{"bond": "C-C", "radicals_formed": "[CH2]c1nccc(O)n1 + [c]1ccccc1", "bond_dissociation_enthalpy_ev": 4.049}
{"bond": "O-H", "radicals_formed": "[O]c1ccnc(Cc2ccccc2)n1 + [H]", "bond_dissociation_enthalpy_ev": 4.472}
{"bond": "C-H", "radicals_formed": "Oc1c[c]nc(Cc2ccccc2)n1 + [H]", "bond_dissociation_enthalpy_ev": 4.672}
{"bond": "C-H", "radicals_formed": "Oc1ccnc(Cc2c[c]ccc2)n1 + [H]", "bond_dissociation_enthalpy_ev": 4.878}
{"bond": "C-H", "radicals_formed": "Oc1ccnc(Cc2cc[c]cc2)n1 + [H]", "bond_dissociation_enthalpy_ev": 4.893}
{"bond": "C-H", "radicals_formed": "Oc1ccnc(Cc2[c]cccc2)n1 + [H]", "bond_dissociation_enthalpy_ev": 4.895}
{"bond": "C-O", "radicals_formed": "[OH] + [c]1ccnc(Cc2ccccc2)n1", "bond_dissociation_enthalpy_ev": 5.028}
{"bond": "C-H", "radicals_formed": "Oc1[c]cnc(Cc2ccccc2)n1 + [H]", "bond_dissociation_enthalpy_ev": 5.041}

CN(C)CC=Cc1cccc(S(C)(=O)=O)c1:

{"bond": "C-N", "radicals_formed": "C[N]C + [CH2]C=Cc1cccc(S(C)(=O)=O)c1", "bond_dissociation_enthalpy_ev": 2.642}
{"bond": "C-S", "radicals_formed": "CN(C)CC=Cc1cccc([S](=O)=O)c1 + [CH3]", "bond_dissociation_enthalpy_ev": 3.110}
{"bond": "C-H", "radicals_formed": "CN(C)[CH]C=Cc1cccc(S(C)(=O)=O)c1 + [H]", "bond_dissociation_enthalpy_ev": 3.184}
{"bond": "C-N", "radicals_formed": "[CH3] + C[N]CC=Cc1cccc(S(C)(=O)=O)c1", "bond_dissociation_enthalpy_ev": 3.446}
{"bond": "C-S", "radicals_formed": "CN(C)CC=Cc1c[c]ccc1 + C[S](=O)=O", "bond_dissociation_enthalpy_ev": 3.602}
{"bond": "C-H", "radicals_formed": "[CH2]N(C)CC=Cc1cccc(S(C)(=O)=O)c1 + [H]", "bond_dissociation_enthalpy_ev": 4.030}
{"bond": "C-C", "radicals_formed": "[CH2]N(C)C + [CH]=Cc1cccc(S(C)(=O)=O)c1", "bond_dissociation_enthalpy_ev": 4.051}
{"bond": "C-H", "radicals_formed": "[CH2]S(=O)(=O)c1cccc(C=CCN(C)C)c1 + [H]", "bond_dissociation_enthalpy_ev": 4.522}
{"bond": "C-H", "radicals_formed": "CN(C)CC=[C]c1cccc(S(C)(=O)=O)c1 + [H]", "bond_dissociation_enthalpy_ev": 4.529}
{"bond": "C-H", "radicals_formed": "CN(C)C[C]=Cc1cccc(S(C)(=O)=O)c1 + [H]", "bond_dissociation_enthalpy_ev": 4.699}
{"bond": "C-H", "radicals_formed": "CN(C)CC=Cc1[c]ccc(S(C)(=O)=O)c1 + [H]", "bond_dissociation_enthalpy_ev": 4.876}
{"bond": "C-H", "radicals_formed": "CN(C)CC=Cc1[c]c(S(C)(=O)=O)ccc1 + [H]", "bond_dissociation_enthalpy_ev": 4.890}
{"bond": "C-H", "radicals_formed": "CN(C)CC=Cc1c[c]cc(S(C)(=O)=O)c1 + [H]", "bond_dissociation_enthalpy_ev": 4.910}
{"bond": "C-H", "radicals_formed": "CN(C)CC=Cc1cc[c]c(S(C)(=O)=O)c1 + [H]", "bond_dissociation_enthalpy_ev": 4.978}
{"bond": "C-C", "radicals_formed": "[CH]=CCN(C)C + CS(=O)(=O)c1c[c]ccc1", "bond_dissociation_enthalpy_ev": 5.104}

Oc1cc(C2CC2)[nH]n1:

{"bond": "O-H", "radicals_formed": "[O]c1cc(C2CC2)[nH]n1 + [H]", "bond_dissociation_enthalpy_ev": 3.761}
{"bond": "N-H", "radicals_formed": "OC1=N[N]C(C2CC2)=C1 + [H]", "bond_dissociation_enthalpy_ev": 4.131}
{"bond": "C-H", "radicals_formed": "Oc1cc([C]2CC2)[nH]n1 + [H]", "bond_dissociation_enthalpy_ev": 4.243}
{"bond": "C-H", "radicals_formed": "Oc1cc(C2[CH]C2)[nH]n1 + [H]", "bond_dissociation_enthalpy_ev": 4.695}
{"bond": "C-O", "radicals_formed": "[OH] + [c]1cc(C2CC2)[nH]n1", "bond_dissociation_enthalpy_ev": 5.075}
{"bond": "C-C", "radicals_formed": "Oc1c[c][nH]n1 + [CH]1CC1", "bond_dissociation_enthalpy_ev": 5.188}
{"bond": "C-H", "radicals_formed": "Oc1[c]c(C2CC2)[nH]n1 + [H]", "bond_dissociation_enthalpy_ev": 5.259}